Bonds broken and formed (computed, gas phase, 298.15 K, bond dissociation enthalpies in kJ/mol, ±2 kJ/mol)

O=[N+]([O-])CCCC[N+](=O)[O-] + Cl → O=[N+]([O-])CCCC(Cl)[N+](=O)[O-] + [H][H]
Broken: C-H in O=[N+]([O-])CCCC[N+](=O)[O-] 407.3, Cl-H in Cl 431.1
Formed: C-Cl in O=[N+]([O-])CCCC(Cl)[N+](=O)[O-] 318.3, H-H in [H][H] 435.4
ΔH = 838.4 - 753.7 = 84.7 kJ/mol

CC(=O)OCNC(=O)OCCc1ccccc1 + CCl → COC(=O)NCOC(C)=O + ClCCc1ccccc1
Broken: O-C in CC(=O)OCNC(=O)OCCc1ccccc1 384.8, C-Cl in CCl 349.7
Formed: O-C in COC(=O)NCOC(C)=O 369.5, C-Cl in ClCCc1ccccc1 357.8
ΔH = 734.5 - 727.3 = 7.2 kJ/mol

O=C(O)CC(=O)C(=O)c1ccc([N+](=O)[O-])cc1 + N → NC(=O)O + CC(=O)C(=O)c1ccc([N+](=O)[O-])cc1
Broken: C-C in O=C(O)CC(=O)C(=O)c1ccc([N+](=O)[O-])cc1 355.7, N-H in N 448.6
Formed: C-N in NC(=O)O 435.2, C-H in CC(=O)C(=O)c1ccc([N+](=O)[O-])cc1 398.5
ΔH = 804.3 - 833.7 = -29.4 kJ/mol

CC(=O)OCCCS(C)(=O)=O + [H][H] → CCCS(C)(=O)=O + CC(=O)O
Broken: C-O in CC(=O)OCCCS(C)(=O)=O 374.6, H-H in [H][H] 435.4
Formed: C-H in CCCS(C)(=O)=O 426.1, O-H in CC(=O)O 457.3
ΔH = 810.0 - 883.4 = -73.4 kJ/mol